# Conformers (computed, isolated molecules, atoms numbered as in the SMILES, hydrogens last, from a machine-learned potential, ±0.4 kJ/mol)

## N[C@H]1CC[C@H](OC(F)(F)F)C1=O

conformer: shape, energy above the lowest (kJ/mol)
1: H13-N1-C2-C3 84°; C4-C5-O6-C7 93°; C5-O6-C7-F8 -57°, 0.0
2: H13-N1-C2-C3 -176°; C4-C5-O6-C7 95°; C5-O6-C7-F8 -176°, 0.9
3: H13-N1-C2-C3 84°; C4-C5-O6-C7 -49°; C5-O6-C7-F8 -41°, 6.1
4: H13-N1-C2-C3 -165°; C4-C5-O6-C7 164°; C5-O6-C7-F8 -59°, 6.6
5: H13-N1-C2-C3 -177°; C4-C5-O6-C7 -50°; C5-O6-C7-F8 -39°, 7.1

## N[C@H]1CC[C@@H](OC(F)(F)F)C1=O

1: H13-N1-C2-C3 76°; C4-C5-O6-C7 -136°; C5-O6-C7-F8 -177°, 0.0
2: H13-N1-C2-C3 -169°; C4-C5-O6-C7 -137°; C5-O6-C7-F8 -177°, 2.2
3: H13-N1-C2-C3 -62°; C4-C5-O6-C7 -177°; C5-O6-C7-F8 161°, 3.8
4: H13-N1-C2-C3 87°; C4-C5-O6-C7 -174°; C5-O6-C7-F8 -84°, 6.2
5: H13-N1-C2-C3 -175°; C4-C5-O6-C7 55°; C5-O6-C7-F8 168°, 8.4

## CC(=O)[C@@H]1C=C[C@H](C(C)=O)C=C1

1: C1-C2-C4-C5 35°; C6-C7-C8-C9 157°, 0.0
2: C1-C2-C4-C5 -58°; C6-C7-C8-C9 -52°, 0.1
3: C1-C2-C4-C5 63°; C6-C7-C8-C9 -63°, 1.8

## CC(=O)[C@@H]1C=C[C@@H](C(C)=O)C=C1

1: C1-C2-C4-C5 76°; C6-C7-C8-C9 47°, 0.0
2: C1-C2-C4-C5 75°; C6-C7-C8-C9 -73°, 4.7
3: C1-C2-C4-C5 -73°; C6-C7-C8-C9 -162°, 7.9
4: C1-C2-C4-C5 -76°; C6-C7-C8-C9 -76°, 9.5

## C=CC[C@H]1NC(=O)[C@H]1C1CC1

1: C1-C2-C3-C4 -111°; C2-C3-C4-N5 68°; C6-C8-C9-C10 -48°, 0.0
2: C1-C2-C3-C4 4°; C2-C3-C4-N5 70°; C6-C8-C9-C10 23°, 2.8
3: C1-C2-C3-C4 -111°; C2-C3-C4-N5 70°; C6-C8-C9-C10 -169°, 3.6
4: C1-C2-C3-C4 -113°; C2-C3-C4-N5 -179°; C6-C8-C9-C10 26°, 3.7

## C=CC[C@H]1NC(=O)[C@@H]1C1CC1

1: C1-C2-C3-C4 -111°; C2-C3-C4-N5 67°; C6-C8-C9-C10 -29°, 0.0
2: C1-C2-C3-C4 115°; C2-C3-C4-N5 -174°; C6-C8-C9-C10 -27°, 1.7
3: C1-C2-C3-C4 -115°; C2-C3-C4-N5 -171°; C6-C8-C9-C10 -29°, 2.6
4: C1-C2-C3-C4 114°; C2-C3-C4-N5 66°; C6-C8-C9-C10 44°, 2.9